Computed reaction enthalpies from bond strengths (gas phase, 298.15 K, bond dissociation enthalpies in kcal/mol, from a machine-learned potential, ±0.5 kcal/mol):

C=CN(C)COC + hydrogen fluoride (F) -> fluoromethane (CF) + C=CN(C)CO; broken C-O in C=CN(C)COC 84.6, F-H in hydrogen fluoride (F) 136.3; formed C-F in fluoromethane (CF) 110.3, O-H in C=CN(C)CO 105.3; ΔH 220.9 - 215.6 = 5.3 kcal/mol

C=CN(C)C[N+](=O)[O-] + hydrogen chloride (Cl) -> C=CN(C)C(Cl)[N+](=O)[O-] + hydrogen ([H][H]); broken C-H in C=CN(C)C[N+](=O)[O-] 88.5, Cl-H in hydrogen chloride (Cl) 103.0; formed C-Cl in C=CN(C)C(Cl)[N+](=O)[O-] 67.8, H-H in hydrogen ([H][H]) 104.1; ΔH 191.5 - 171.9 = 19.6 kcal/mol